Computed tautomeric equilibria (isolated molecules, 298.15 K, ±0.7 kcal/mol):

tautomer A	tautomer B	ΔH (A to B) (kcal/mol)	ΔG (A to B) (kcal/mol)
CC(=O)c1cc2ccc(C3CC3)cc2o1	C=C(O)c1cc2ccc(C3CC3)cc2o1	11.3	11.8